# Conformers (calculated, isolated molecules, atoms numbered as in the SMILES, hydrogens last, ±0.1 kcal/mol)

## CC(C)[C@@]12CCC[C@@]1(F)N[C@H](/C=C/c1nnno1)[C@H](/C=C/Br)C2

{"conformer": "1", "shape": "C1-C2-C4-C5 -148°; N10-C11-C12-C13 106°; C12-C13-C14-N15 177°; C11-C19-C20-C21 -126°; C2 on C4 axial; C5 on C4 equatorial; C7 on C8 equatorial; F9 on C8 axial; C12 on C11 axial; C20 on C19 equatorial", "relative_energy_kcal_per_mol": 0.00}
{"conformer": "2", "shape": "C1-C2-C4-C5 86°; N10-C11-C12-C13 114°; C12-C13-C14-N15 -3°; C11-C19-C20-C21 110°; C2 on C4 axial; C5 on C4 equatorial; C7 on C8 equatorial; F9 on C8 axial; C12 on C11 axial; C20 on C19 equatorial", "relative_energy_kcal_per_mol": 0.33}
{"conformer": "3", "shape": "C1-C2-C4-C5 -35°; N10-C11-C12-C13 111°; C12-C13-C14-N15 0°; C11-C19-C20-C21 -124°; C2 on C4 axial; C5 on C4 equatorial; C7 on C8 equatorial; F9 on C8 axial; C12 on C11 axial; C20 on C19 equatorial", "relative_energy_kcal_per_mol": 0.85}
{"conformer": "4", "shape": "C1-C2-C4-C5 85°; N10-C11-C12-C13 -4°; C12-C13-C14-N15 -178°; C11-C19-C20-C21 107°; C2 on C4 axial; C5 on C4 equatorial; C7 on C8 equatorial; F9 on C8 axial; C12 on C11 axial; C20 on C19 equatorial", "relative_energy_kcal_per_mol": 1.82}
{"conformer": "5", "shape": "C1-C2-C4-C5 -147°; N10-C11-C12-C13 -7°; C12-C13-C14-N15 3°; C11-C19-C20-C21 109°; C2 on C4 axial; C5 on C4 equatorial; C7 on C8 equatorial; F9 on C8 axial; C12 on C11 axial; C20 on C19 equatorial", "relative_energy_kcal_per_mol": 2.03}

## CC(C)[C@@]12CCC[C@@]1(F)N[C@H](/C=C/c1nnno1)[C@H](/C=C\Br)C2

{"conformer": "1", "shape": "C1-C2-C4-C5 84°; N10-C11-C12-C13 115°; C12-C13-C14-N15 179°; C11-C19-C20-C21 94°; C2 on C4 axial; C5 on C4 equatorial; C7 on C8 equatorial; F9 on C8 axial; C12 on C11 axial; C20 on C19 equatorial", "relative_energy_kcal_per_mol": 0.00}
{"conformer": "2", "shape": "C1-C2-C4-C5 -36°; N10-C11-C12-C13 113°; C12-C13-C14-N15 179°; C11-C19-C20-C21 99°; C2 on C4 axial; C5 on C4 equatorial; C7 on C8 equatorial; F9 on C8 axial; C12 on C11 axial; C20 on C19 equatorial", "relative_energy_kcal_per_mol": 0.30}
{"conformer": "3", "shape": "C1-C2-C4-C5 -148°; N10-C11-C12-C13 113°; C12-C13-C14-N15 -5°; C11-C19-C20-C21 93°; C2 on C4 axial; C5 on C4 equatorial; C7 on C8 equatorial; F9 on C8 axial; C12 on C11 axial; C20 on C19 equatorial", "relative_energy_kcal_per_mol": 0.55}
{"conformer": "4", "shape": "C1-C2-C4-C5 85°; N10-C11-C12-C13 -5°; C12-C13-C14-N15 -178°; C11-C19-C20-C21 99°; C2 on C4 axial; C5 on C4 equatorial; C7 on C8 equatorial; F9 on C8 axial; C12 on C11 axial; C20 on C19 equatorial", "relative_energy_kcal_per_mol": 2.04}
{"conformer": "5", "shape": "C1-C2-C4-C5 -37°; N10-C11-C12-C13 -4°; C12-C13-C14-N15 -180°; C11-C19-C20-C21 101°; C2 on C4 axial; C5 on C4 equatorial; C7 on C8 equatorial; F9 on C8 axial; C12 on C11 axial; C20 on C19 equatorial", "relative_energy_kcal_per_mol": 2.32}